**Computed tautomeric equilibria (gas phase, 298.15 K, ±0.5 kcal/mol)**

tautomer A	tautomer B	ΔH (A to B) (kcal/mol)	ΔG (A to B) (kcal/mol)	B at equilibrium (%)
CC(=O)OCC=CCCc1ccccc1	C=C(O)OCC=CCCc1ccccc1	27.8	27.4	<1
O=C(OC(F)(F)F)C1CC1	OC(OC(F)(F)F)=C1CC1	36.1	35.8	<1
CSc1ccc(OC(C)=O)nn1	C=C(O)Oc1ccc(SC)nn1	20.6	21.7	<1
Nc1ccc(C=NO)cc1	Nc1ccc(CN=O)cc1	18.4	18.0	<1
Nc1ccc(C=NO)cc1	N=C1C=CC(=CNO)C=C1	30.6	30.5	<1